Isomers (computed, gas phase, 298.15 K):

**C12H12S (±0.2 kcal/mol)**

isomer: enthalpy above the lowest of these (kcal/mol)
C#Cc1cccc(/C=C/CSC)c1: 0.0
C#Cc1cccc(/C=C\CSC)c1: 2.0

**C11H10ClNO2 (±0.2 kcal/mol)**

O=C1NC(=O)[C@@H](c2ccccc2)[C@@H]1CCl: 0.0
O=C1NC(=O)[C@@H](c2ccccc2)[C@H]1CCl: 1.6

**C17H18F2N4O (±1 kcal/mol)**

C[C@@H](c1ccnnc1/C=C/c1cnccn1)[C@H]1CO[C@@H](C(F)F)C1: 0.0
C#Cc1nnn([C@@](O)(C(F)F)[C@@H]2CCCc3c(CC)cccc32)n1: 16.8

**C13H15FO2 (±0.3 kcal/mol)**

COC(=O)c1ccc(/C=C/C(C)C)cc1F: 0.0
COC(=O)c1ccc(/C=C\C(C)C)cc1F: 2.2

**C12H14S2 (±0.2 kcal/mol)**

C=CC/C=C\S[C@@H](C=C)c1cccs1: 0.0
C=CC/C=C/S[C@@H](C=C)c1cccs1: 0.4

**C16H22BrN2O2P (±0.3 kcal/mol)**

C#CCCO[C@@]1(P(C)C)CC[C@@H]([C@H](O)c2cnncc2Br)C1: 0.0
C#CCCO[C@@]1(P(C)C)CC[C@@H]([C@@H](O)c2cnncc2Br)C1: 2.3
C#CCCO[C@@]1(P(C)C)CC[C@H]([C@H](O)c2cnncc2Br)C1: 2.8
C#CCCO[C@@]1(P(C)C)CC[C@H]([C@@H](O)c2cnncc2Br)C1: 3.9

**C7H12OS (±0.19 kcal/mol)**

C=C[C@@H]1C[C@@H](SC)CO1: 0.0
C=C[C@@H]1C[C@H](SC)CO1: 0.5

**C9H17NO2S (±0.6 kcal/mol)**

NS(=O)(=O)[C@@H]1CCC[C@@H]2CCC[C@H]21: 0.0
NS(=O)(=O)[C@@]12CCCC[C@@H]1CCC2: 0.4
CS(=O)(=O)[C@@]12CCCCC[C@@H]1CN2: 31.9
CS(=O)(=O)[C@@H]1CCC[C@H](C2CC2)N1: 33.4
CN(C[S@@](C)=O)C(=O)CC1CCC1: 40.2
C=C[C@@H](OC/C=C/N(C)C)[S@](C)=O: 72.8